## Reaction energies (computed, isolated molecules, 298.15 K, ±2 to 6 kJ/mol)

| reaction | type | reaction enthalpy (kJ/mol) | Gibbs energy of reaction (kJ/mol) |
| --- | --- | --- | --- |
| CC(CO)n1cccn1 + O[N+](=O)[O-] ⇌ CC(CO)n1nccc1[N+](=O)[O-] + O | nitration of the aromatic ring with nitric acid | -100 | -93 |
| CC(CO)n1cccn1 + ClCl ⇌ CC(CO)n1cc(Cl)cn1 + Cl | chlorination of the aromatic ring | -107 | -105 |
| CC(CO)n1cccn1 + C ⇌ CC(C)n1cccn1 + CO | exchange of groups with methane | 33 | 22 |
| CC(CO)n1cccn1 + ClCl ⇌ OCC(CCl)n1cccn1 + Cl | chlorination of a saturated carbon | -117 | -115 |
| CC(CO)n1cccn1 + O[N+](=O)[O-] ⇌ CC(CO)n1ccc([N+](=O)[O-])n1 + O | nitration of the aromatic ring with nitric acid | -112 | -106 |
| CC(CO)n1cccn1 ⇌ CC(C=O)n1cccn1 + [H][H] | loss of hydrogen from the alcohol | 91 | 51 |
| CC(CO)n1cccn1 ⇌ C=C(C)n1cccn1 + O | loss of water | 37 | -11 |
| CC(CO)n1cccn1 + ClCl ⇌ CC(CO)n1ccc(Cl)n1 + Cl | chlorination of the aromatic ring | -115 | -113 |
| CC(COC(F)(F)F)c1ccsc1 + O[N+](=O)[O-] ⇌ CC(COC(F)(F)F)c1cscc1[N+](=O)[O-] + O | nitration of the aromatic ring with nitric acid | -117 | -107 |
| CC(COC(F)(F)F)c1ccsc1 + ClCl ⇌ CC(COC(F)(F)F)c1cscc1Cl + Cl | chlorination of the aromatic ring | -117 | -113 |
| CC(COC(F)(F)F)c1ccsc1 + ClCl ⇌ FC(F)(F)OCC(CCl)c1ccsc1 + Cl | chlorination of a saturated carbon | -117 | -114 |
| CC(COC(F)(F)F)c1ccsc1 + ClCl ⇌ CC(COC(F)(F)F)c1csc(Cl)c1 + Cl | chlorination of the aromatic ring | -105 | -103 |
| CC(COC(F)(F)F)c1ccsc1 + C ⇌ CCOC(F)(F)F + CCc1ccsc1 | exchange of groups with methane | 16 | 3 |
| CC(COC(F)(F)F)c1ccsc1 + ClCl ⇌ CC(Cl)(COC(F)(F)F)c1ccsc1 + Cl | chlorination of a saturated carbon | -125 | -120 |
| CC(COC(F)(F)F)c1ccsc1 + O[N+](=O)[O-] ⇌ CC(COC(F)(F)F)c1csc([N+](=O)[O-])c1 + O | nitration of the aromatic ring with nitric acid | -108 | -101 |
| CC(CP(C)C)c1cc(Oc2cc[nH]c2)c([N+](=O)[O-])c(Cl)c1O + ClCl ⇌ CC(CP(C)C)c1cc(Oc2c[nH]cc2Cl)c([N+](=O)[O-])c(Cl)c1O + Cl | chlorination of the aromatic ring | -108 | -104 |
| CC(CP(C)C)c1cc(Oc2cc[nH]c2)c([N+](=O)[O-])c(Cl)c1O + O[N+](=O)[O-] ⇌ CC(CP(C)C)c1c(O)c(Cl)c([N+](=O)[O-])c(Oc2cc[nH]c2)c1[N+](=O)[O-] + O | nitration of the aromatic ring with nitric acid | -87 | -80 |
| CC(CP(C)C)c1cc(Oc2cc[nH]c2)c([N+](=O)[O-])c(Cl)c1O + ClCl ⇌ CC(c1cc(Oc2cc[nH]c2)c([N+](=O)[O-])c(Cl)c1O)C(Cl)P(C)C + Cl | chlorination of a saturated carbon | -122 | -118 |
| CC(CP(C)C)c1cc(Oc2cc[nH]c2)c([N+](=O)[O-])c(Cl)c1O + C ⇌ CC(C)c1cc(Oc2cc[nH]c2)c([N+](=O)[O-])c(Cl)c1O + CP(C)C | exchange of groups with methane | 13 | 2 |
| CC(CP(C)C)c1cc(Oc2cc[nH]c2)c([N+](=O)[O-])c(Cl)c1O + ClCl ⇌ CC(CP(C)C)c1c(O)c(Cl)c([N+](=O)[O-])c(Oc2cc[nH]c2)c1Cl + Cl | chlorination of the aromatic ring | -101 | -97 |
| CC(CP(C)C)c1cc(Oc2cc[nH]c2)c([N+](=O)[O-])c(Cl)c1O + O[N+](=O)[O-] ⇌ CC(CP(C)C)c1cc(Oc2cc[nH]c2[N+](=O)[O-])c([N+](=O)[O-])c(Cl)c1O + O | nitration of the aromatic ring with nitric acid | -115 | -106 |
| CC(CP(C)C)c1cc(Oc2cc[nH]c2)c([N+](=O)[O-])c(Cl)c1O + 3 [H][H] ⇌ CC(CP(C)C)c1cc(Oc2cc[nH]c2)c(N)c(Cl)c1O + 2 O | reduction of the nitro group with hydrogen | -497 | -483 |
| CC(CP(C)C)c1cc(Oc2cc[nH]c2)c([N+](=O)[O-])c(Cl)c1O + ClCl ⇌ CP(C)CC(CCl)c1cc(Oc2cc[nH]c2)c([N+](=O)[O-])c(Cl)c1O + Cl | chlorination of a saturated carbon | -120 | -116 |
| CC(CP(C)C)c1scc(P(C)C)c1C(N)(B(O)OC=O)[N+](=O)[O-] + C ⇌ CCCP(C)C + Cc1scc(P(C)C)c1C(N)(B(O)OC=O)[N+](=O)[O-] | exchange of groups with methane | 30 | 10 |
| CC(CP(C)C)c1scc(P(C)C)c1C(N)(B(O)OC=O)[N+](=O)[O-] + ClCl ⇌ CC(CP(C)CCl)c1scc(P(C)C)c1C(N)(B(O)OC=O)[N+](=O)[O-] + Cl | chlorination of a saturated carbon | -97 | -96 |
| CC(CP(C)C)c1scc(P(C)C)c1C(N)(B(O)OC=O)[N+](=O)[O-] + C ⇌ CC + CP(C)CCc1scc(P(C)C)c1C(N)(B(O)OC=O)[N+](=O)[O-] | exchange of groups with methane | 35 | 25 |
| CC(CP(C)C)c1scc(P(C)C)c1C(N)(B(O)OC=O)[N+](=O)[O-] + ClCl ⇌ CP(C)CC(C)(Cl)c1scc(P(C)C)c1C(N)(B(O)OC=O)[N+](=O)[O-] + Cl | chlorination of a saturated carbon | -90 | -87 |
| CC(CP(C)C)c1scc(P(C)C)c1C(N)(B(O)OC=O)[N+](=O)[O-] + ClCl ⇌ CC(CP(C)C)c1sc(Cl)c(P(C)C)c1C(N)(B(O)OC=O)[N+](=O)[O-] + Cl | chlorination of the aromatic ring | -77 | -78 |
| CC(CP(C)C)c1scc(P(C)C)c1C(N)(B(O)OC=O)[N+](=O)[O-] + 3 [H][H] ⇌ CC(CP(C)C)c1scc(P(C)C)c1C(N)(N)B(O)OC=O + 2 O | reduction of the nitro group with hydrogen | -440 | -431 |
| CC(CP(C)C)c1scc(P(C)C)c1C(N)(B(O)OC=O)[N+](=O)[O-] + OO ⇌ CC(CP(C)C)c1scc(P(C)C)c1C(N)(B(O)OC(=O)O)[N+](=O)[O-] + O | oxidation of the C(=O)-H group with hydrogen peroxide | -314 | -309 |
| CC(CSc1ncns1)c1ccc2snnc2c1 + ClCl ⇌ CC(CSc1ncns1)c1ccc2snnc2c1Cl + Cl | chlorination of the aromatic ring | -116 | -112 |
| CC(CSc1ncns1)c1ccc2snnc2c1 + ClCl ⇌ CC(CSc1ncns1)c1cc2nnsc2cc1Cl + Cl | chlorination of the aromatic ring | -117 | -115 |
| CC(CSc1ncns1)c1ccc2snnc2c1 + C ⇌ CC(C)c1ccc2snnc2c1 + CSc1ncns1 | exchange of groups with methane | 19 | 2 |
| CC(CSc1ncns1)c1ccc2snnc2c1 + ClCl ⇌ CC(c1ccc2snnc2c1)C(Cl)Sc1ncns1 + Cl | chlorination of a saturated carbon | -111 | -108 |
| CC(CSc1ncns1)c1ccc2snnc2c1 + OO ⇌ CC(CS(=O)c1ncns1)c1ccc2snnc2c1 + O | oxidation of the sulfur atom with hydrogen peroxide | -199 | -192 |
| CC(CSc1ncns1)c1ccc2snnc2c1 + ClCl ⇌ ClCC(CSc1ncns1)c1ccc2snnc2c1 + Cl | chlorination of a saturated carbon | -113 | -110 |
| CC(CSc1ncns1)c1ccc2snnc2c1 + O[N+](=O)[O-] ⇌ CC(CSc1nc([N+](=O)[O-])ns1)c1ccc2snnc2c1 + O | nitration of the aromatic ring with nitric acid | -93 | -85 |
| CC(CSc1ncns1)c1ccc2snnc2c1 + O[N+](=O)[O-] ⇌ CC(CSc1ncns1)c1cc([N+](=O)[O-])c2snnc2c1 + O | nitration of the aromatic ring with nitric acid | -127 | -119 |
| CC(C[Si](C)(C)C)C1CCCCC1 + ClCl ⇌ CC(C[Si](C)(C)CCl)C1CCCCC1 + Cl | chlorination of a saturated carbon | -109 | -106 |
| CC(C[Si](C)(C)C)C1CCCCC1 + C ⇌ CCC1CCCCC1 + CC[Si](C)(C)C | exchange of groups with methane | 14 | -1 |
| CC(C[Si](C)(C)C)C1CCCCC1 + ClCl ⇌ C[Si](C)(C)CC(CCl)C1CCCCC1 + Cl | chlorination of a saturated carbon | -119 | -117 |
| CC(Cc1ccncc1)C(=O)Nc1cccc(P(C)C)c1C(N)=O + O ⇌ CC(Cc1ccncc1)C(=O)O + CP(C)c1cccc(N)c1C(N)=O | hydrolysis of the C(=O)-N bond | 22 | 6 |
| CC(Cc1ccncc1)C(=O)Nc1cccc(P(C)C)c1C(N)=O + C ⇌ Cc1c(NC(=O)C(C)Cc2ccncc2)cccc1P(C)C + NC=O | exchange of groups with methane | 47 | 32 |
| CC(Cc1ccncc1)C(=O)Nc1cccc(P(C)C)c1C(N)=O + ClCl ⇌ CP(C)c1cccc(NC(=O)C(CCl)Cc2ccncc2)c1C(N)=O + Cl | chlorination of a saturated carbon | -107 | -106 |
| CC(Cc1ccncc1)C(=O)Nc1cccc(P(C)C)c1C(N)=O + ClCl ⇌ CP(C)c1cccc(NC(=O)C(C)(Cl)Cc2ccncc2)c1C(N)=O + Cl | chlorination of a saturated carbon | -114 | -112 |
| CC(Cc1ccncc1)C(=O)Nc1cccc(P(C)C)c1C(N)=O + ClCl ⇌ CC(Cc1ccnc(Cl)c1)C(=O)Nc1cccc(P(C)C)c1C(N)=O + Cl | chlorination of the aromatic ring | -140 | -137 |
| CC(Cc1ccncc1)C(=O)Nc1cccc(P(C)C)c1C(N)=O + O[N+](=O)[O-] ⇌ CC(Cc1ccncc1)C(=O)Nc1c([N+](=O)[O-])ccc(P(C)C)c1C(N)=O + O | nitration of the aromatic ring with nitric acid | -97 | -91 |
| CC(Cc1ccncc1)C(=O)Nc1cccc(P(C)C)c1C(N)=O + O[N+](=O)[O-] ⇌ CC(Cc1ccncc1)C(=O)Nc1cc([N+](=O)[O-])cc(P(C)C)c1C(N)=O + O | nitration of the aromatic ring with nitric acid | -125 | -119 |
| CC(Cc1ccncc1)C(=O)Nc1cccc(P(C)C)c1C(N)=O + ClCl ⇌ CC(Cc1ccncc1)C(=O)Nc1c(Cl)ccc(P(C)C)c1C(N)=O + Cl | chlorination of the aromatic ring | -97 | -99 |
| CC(Cc1nnc2ccccc2n1)[Si](C)(C)C(=O)C1CCCC1N + CN ⇌ CN=C(C1CCCC1N)[Si](C)(C)C(C)Cc1nnc2ccccc2n1 + O | imine formation with methylamine | 7 | 18 |
| CC(Cc1nnc2ccccc2n1)[Si](C)(C)C(=O)C1CCCC1N + O[N+](=O)[O-] ⇌ CC(Cc1nnc2ccc([N+](=O)[O-])cc2n1)[Si](C)(C)C(=O)C1CCCC1N + O | nitration of the aromatic ring with nitric acid | -119 | -111 |
| CC(Cc1nnc2ccccc2n1)[Si](C)(C)C(=O)C1CCCC1N + C ⇌ CC(C)[Si](C)(C)C(=O)C1CCCC1N + Cc1nnc2ccccc2n1 | exchange of groups with methane | 34 | 9 |
| CC(Cc1nnc2ccccc2n1)[Si](C)(C)C(=O)C1CCCC1N + [H][H] ⇌ CC(Cc1nnc2ccccc2n1)[Si](C)(C)C(O)C1CCCC1N | hydrogenation of the C=O bond | -59 | -24 |
| CC(Cc1nnc2ccccc2n1)[Si](C)(C)C(=O)C1CCCC1N + ClCl ⇌ CC(Cc1nnc2ccc(Cl)cc2n1)[Si](C)(C)C(=O)C1CCCC1N + Cl | chlorination of the aromatic ring | -118 | -115 |
| CC(Cc1nnc2ccccc2n1)[Si](C)(C)C(=O)C1CCCC1N + ClCl ⇌ CC(Cc1nnc2cccc(Cl)c2n1)[Si](C)(C)C(=O)C1CCCC1N + Cl | chlorination of the aromatic ring | -111 | -108 |
| CC(Cc1nnc2ccccc2n1)[Si](C)(C)C(=O)C1CCCC1N + O ⇌ CC(Cc1nnc2ccccc2n1)[Si](C)(C)C(O)(O)C1CCCC1N | hydration of the carbonyl group | -11 | 35 |
| CC(Cc1nnc2ccccc2n1)[Si](C)(C)C(=O)C1CCCC1N + NO ⇌ CC(Cc1nnc2ccccc2n1)[Si](C)(C)C(=NO)C1CCCC1N + O | oxime formation | -55 | -49 |
| CC(Cc1onnc1OC(F)(F)F)c1cccc(C(=O)O)c1 + ClCl ⇌ O=C(O)c1cccc(C(CCl)Cc2onnc2OC(F)(F)F)c1 + Cl | chlorination of a saturated carbon | -118 | -115 |
| CC(Cc1onnc1OC(F)(F)F)c1cccc(C(=O)O)c1 + CO ⇌ COC(=O)c1cccc(C(C)Cc2onnc2OC(F)(F)F)c1 + O | esterification with methanol | -18 | -14 |
| CC(Cc1onnc1OC(F)(F)F)c1cccc(C(=O)O)c1 ⇌ CC(Cc1onnc1OC(F)(F)F)c1ccccc1 + O=C=O | loss of carbon dioxide | -15 | -62 |
| CC(Cc1onnc1OC(F)(F)F)c1cccc(C(=O)O)c1 + O[N+](=O)[O-] ⇌ CC(Cc1onnc1OC(F)(F)F)c1cc(C(=O)O)cc([N+](=O)[O-])c1 + O | nitration of the aromatic ring with nitric acid | -118 | -110 |
| CC(Cc1onnc1OC(F)(F)F)c1cccc(C(=O)O)c1 + ClCl ⇌ CC(Cc1onnc1OC(F)(F)F)c1cc(C(=O)O)ccc1Cl + Cl | chlorination of the aromatic ring | -118 | -114 |
| CC(Cc1onnc1OC(F)(F)F)c1cccc(C(=O)O)c1 + ClCl ⇌ CC(c1cccc(C(=O)O)c1)C(Cl)c1onnc1OC(F)(F)F + Cl | chlorination of a saturated carbon | -102 | -99 |
| CC(Cc1onnc1OC(F)(F)F)c1cccc(C(=O)O)c1 + CN ⇌ CNC(=O)c1cccc(C(C)Cc2onnc2OC(F)(F)F)c1 + O | condensation of the acid with methylamine | -27 | -23 |
| CC(Cc1onnc1OC(F)(F)F)c1cccc(C(=O)O)c1 + ClCl ⇌ CC(Cc1onnc1OC(F)(F)F)c1cccc(C(=O)O)c1Cl + Cl | chlorination of the aromatic ring | -92 | -88 |
| CC(Cc1sccc1C(F)(F)F)(c1noc(Br)n1)c1cnsc1F + ClCl ⇌ CC(Cc1sccc1C(F)(F)F)(c1noc(Br)n1)c1c(Cl)nsc1F + Cl | chlorination of the aromatic ring | -118 | -114 |
| CC(Cc1sccc1C(F)(F)F)(c1noc(Br)n1)c1cnsc1F + ClCl ⇌ CC(Cc1sc(Cl)cc1C(F)(F)F)(c1noc(Br)n1)c1cnsc1F + Cl | chlorination of the aromatic ring | -103 | -100 |
| CC(Cc1sccc1C(F)(F)F)(c1noc(Br)n1)c1cnsc1F + C ⇌ CC + Fc1sncc1C(Cc1sccc1C(F)(F)F)c1noc(Br)n1 | exchange of groups with methane | 14 | 7 |
| CC(Cc1sccc1C(F)(F)F)(c1noc(Br)n1)c1cnsc1F + ClCl ⇌ CC(c1noc(Br)n1)(c1cnsc1F)C(Cl)c1sccc1C(F)(F)F + Cl | chlorination of a saturated carbon | -103 | -98 |
| CC(Cc1sccc1C(F)(F)F)(c1noc(Br)n1)c1cnsc1F + Cl ⇌ CC(Cc1sccc1C(F)(F)F)(c1noc(Cl)n1)c1cnsc1F + Br | exchange of bromine for chlorine | 4 | 4 |
| CC(Cc1sccc1C(F)(F)F)(c1noc(Br)n1)c1cnsc1F + O[N+](=O)[O-] ⇌ CC(Cc1sc([N+](=O)[O-])cc1C(F)(F)F)(c1noc(Br)n1)c1cnsc1F + O | nitration of the aromatic ring with nitric acid | -103 | -94 |
| CC(Cc1sccc1C(F)(F)F)(c1noc(Br)n1)c1cnsc1F + C ⇌ Cc1ccsc1CC(C)(c1noc(Br)n1)c1cnsc1F + FC(F)F | exchange of groups with methane | 14 | 6 |
| CC(Cc1sccc1C(F)(F)F)(c1noc(Br)n1)c1cnsc1F + O[N+](=O)[O-] ⇌ CC(Cc1scc([N+](=O)[O-])c1C(F)(F)F)(c1noc(Br)n1)c1cnsc1F + O | nitration of the aromatic ring with nitric acid | -90 | -79 |
| CC(Cl)CCC(C)(CB(O)O)C(=Cc1onnc1Cl)C(=O)O + BrBr ⇌ CC(Cl)CCC(C)(CB(O)O)C(Br)(C(=O)O)C(Br)c1onnc1Cl | addition of bromine to the C=C bond | -38 | 17 |
| CC(Cl)CCC(C)(CB(O)O)C(=Cc1onnc1Cl)C(=O)O + Br ⇌ CC(Cl)CCC(C)(CB(O)O)C(Br)(Cc1onnc1Cl)C(=O)O | addition of hydrogen bromide to the C=C bond | -29 | 22 |
| CC(Cl)CCC(C)(CB(O)O)C(=Cc1onnc1Cl)C(=O)O ⇌ C=CCCC(C)(CB(O)O)C(=Cc1onnc1Cl)C(=O)O + Cl | loss of hydrogen chloride | 68 | 22 |
| CC(Cl)CCC(C)(CB(O)O)C(=Cc1onnc1Cl)C(=O)O + C=CC=C ⇌ CC(Cl)CCC(C)(CB(O)O)C1(C(=O)O)CC=CCC1c1onnc1Cl | Diels-Alder reaction with 1,3-butadiene | -139 | -67 |
| CC(Cl)CCC(C)(CB(O)O)C(=Cc1onnc1Cl)C(=O)O + [H][H] ⇌ CC(Cl)CCC(C)(CB(O)O)C(Cc1onnc1Cl)C(=O)O | hydrogenation of the C=C bond | -123 | -86 |
| CC(Cl)CCC(C)(CB(O)O)C(=Cc1onnc1Cl)C(=O)O + ClCl ⇌ CC(CCC(Cl)CCl)(CB(O)O)C(=Cc1onnc1Cl)C(=O)O + Cl | chlorination of a saturated carbon | -115 | -111 |
| CC(Cl)CCC(C)(CB(O)O)C(=Cc1onnc1Cl)C(=O)O + CN ⇌ CNC(=O)C(=Cc1onnc1Cl)C(C)(CCC(C)Cl)CB(O)O + O | condensation of the acid with methylamine | -47 | -36 |
| CC(Cl)CCC(C)(CB(O)O)C(=Cc1onnc1Cl)C(=O)O + O ⇌ CC(O)CCC(C)(CB(O)O)C(=Cc1onnc1Cl)C(=O)O + Cl | exchange of chlorine for hydroxyl | 15 | 20 |